Computed acidities of Sc1cncc(Br)c1 (gas phase, 298.15 K, machine-learned potential, ±0.02 eV)

ion formed: atom, deprotonation enthalpy (eV)
[S-]c1cncc(Br)c1: S, 14.214